One bond to hydrogen stretched or pressed, calculated positions (Å) and forces (eV/Å, ±0.009). Atoms in the order of the SMILES, hydrogens last

molecule	bond	relaxed length (Å)	length (Å)	force on H, away from its neighbour (eV/Å)	energy above the relaxed shape (eV)
C=CO[C@H](/C=C/B(O)O)c1ccc(F)cc1	O9–H24	0.957	0.880	5.348	0.188
NC(=O)CC(=O)O/N=C/B(O)O	O11–H18	0.959	1.249	-5.952	1.181
C=C[C@H](N/C=C/[SiH3])C(C)C	C10–H25	1.091	1.004	3.672	0.146
N=C(Cc1ccc(Cl)cc1)C1CC1	N1–H14	1.018	0.896	7.665	0.407
C=CC/C=C\C(=O)OCc1ccco1	C3–H19	1.091	1.309	-3.881	0.521
NC[C@H]1CC[C@@H]1C(F)(F)F	C5–H18	1.087	1.305	-3.960	0.527

## C=CO[C@H](/C=C/B(O)O)c1ccc(F)cc1

Positions:
C1 2.567 2.240 0.790
C2 2.505 1.822 -0.474
O3 1.810 0.770 -0.980
C4 1.102 -0.048 -0.048
C5 0.831 -1.331 -0.788
C6 -0.325 -2.001 -0.817
B7 -0.520 -3.352 -1.574
O8 -1.661 -4.053 -1.339
O9 0.382 -3.874 -2.459
C10 -0.138 0.621 0.482
C11 -0.547 0.393 1.792
C12 -1.716 0.963 2.286
C13 -2.458 1.768 1.442
F14 -3.584 2.333 1.908
C15 -2.078 2.020 0.135
C16 -0.912 1.435 -0.342
H17 2.014 1.791 1.598
H18 3.191 3.091 1.010
H19 3.046 2.318 -1.267
H20 1.775 -0.268 0.791
H21 1.711 -1.705 -1.308
H22 -1.167 -1.590 -0.271
H23 -1.690 -4.865 -1.850
H24 1.080 -3.356 -2.594
H25 0.050 -0.239 2.437
H26 -2.048 0.796 3.299
H27 -2.687 2.660 -0.485
H28 -0.593 1.617 -1.359

Forces:
C1 0.020 0.019 -0.020
C2 0.003 0.010 0.016
O3 -0.020 -0.017 -0.008
C4 0.048 0.006 0.006
C5 0.027 -0.035 -0.028
C6 0.002 0.006 0.000
B7 -0.084 -0.086 -0.003
O8 0.008 -0.010 -0.008
O9 -4.224 -2.982 0.916
C10 -0.028 0.021 0.014
C11 -0.028 0.008 -0.002
C12 0.008 -0.010 -0.028
C13 0.000 0.020 0.001
F14 0.011 -0.011 -0.001
C15 0.026 -0.025 0.006
C16 0.003 0.002 -0.002
H17 -0.002 -0.006 0.006
H18 -0.013 -0.014 0.002
H19 -0.002 0.000 0.008
H20 -0.017 0.004 -0.012
H21 -0.019 0.013 0.009
H22 0.006 -0.014 -0.012
H23 -0.004 0.025 0.013
H24 4.288 3.071 -0.895
H25 0.005 -0.001 0.008
H26 0.000 0.000 0.009
H27 -0.012 0.008 -0.006
H28 -0.004 -0.001 0.009

## NC(=O)CC(=O)O/N=C/B(O)O

Positions:
N1 1.327 0.019 2.319
C2 1.461 0.288 1.001
O3 1.366 1.414 0.545
C4 1.760 -0.937 0.146
C5 0.737 -2.039 0.330
O6 0.952 -3.072 0.895
O7 -0.512 -1.822 -0.183
N8 -0.635 -0.483 -0.610
C9 -1.806 -0.179 -1.008
B10 -1.924 1.342 -1.424
O11 -3.070 1.728 -2.040
O12 -0.936 2.224 -1.175
H13 1.441 -0.909 2.682
H14 1.149 0.779 2.950
H15 1.802 -0.608 -0.886
H16 2.715 -1.363 0.446
H17 -2.605 -0.916 -1.025
H18 -3.055 2.945 -2.319
H19 -0.166 1.872 -0.703

Forces:
N1 0.002 0.028 -0.029
C2 0.009 0.031 0.024
O3 0.007 -0.034 0.012
C4 -0.030 -0.012 0.017
C5 -0.002 0.043 -0.029
O6 0.000 -0.030 0.015
O7 -0.014 -0.036 0.011
N8 0.017 0.055 -0.012
C9 -0.056 -0.047 -0.013
B10 0.001 0.498 -0.124
O11 -0.303 5.302 -1.380
O12 0.114 -0.010 0.059
H13 0.000 -0.019 0.006
H14 -0.003 -0.003 -0.004
H15 -0.002 0.008 -0.024
H16 0.016 -0.005 0.009
H17 -0.002 -0.001 0.000
H18 0.225 -5.775 1.460
H19 0.019 0.008 0.003

## C=C[C@H](N/C=C/[SiH3])C(C)C

Positions:
C1 1.430 1.841 -0.647
C2 1.206 0.694 -0.009
C3 0.115 -0.274 -0.379
N4 -0.542 -0.782 0.813
C5 -1.443 -0.028 1.523
C6 -1.692 1.292 1.390
Si7 -2.890 2.130 2.499
C8 0.648 -1.465 -1.197
C9 1.062 -1.029 -2.594
C10 1.793 -2.191 -0.498
H11 0.797 2.161 -1.464
H12 2.244 2.493 -0.364
H13 1.835 0.399 0.823
H14 -0.618 0.256 -1.002
H15 -0.711 -1.772 0.823
H16 -1.967 -0.603 2.279
H17 -1.143 1.853 0.645
H18 -2.257 3.184 3.322
H19 -3.991 2.779 1.752
H20 -3.473 1.115 3.405
H21 -0.195 -2.159 -1.296
H22 0.234 -0.560 -3.126
H23 1.399 -1.887 -3.174
H24 1.882 -0.312 -2.545
H25 2.033 -3.025 -1.002
H26 2.681 -1.560 -0.459
H27 1.539 -2.476 0.523

Forces:
C1 0.016 0.006 0.013
C2 0.006 0.019 -0.007
C3 -0.019 -0.024 -0.014
N4 0.022 0.006 -0.019
C5 -0.007 0.002 0.020
C6 -0.002 0.018 0.009
Si7 0.003 0.001 -0.011
C8 -0.020 0.067 0.078
C9 0.034 0.005 0.003
C10 -0.814 2.841 1.764
H11 0.002 -0.001 0.000
H12 -0.021 -0.015 -0.007
H13 0.002 0.000 -0.002
H14 -0.010 0.008 0.003
H15 0.000 -0.008 0.001
H16 -0.005 -0.004 -0.004
H17 -0.003 -0.001 -0.003
H18 -0.007 -0.004 -0.005
H19 0.008 -0.001 0.001
H20 -0.004 -0.002 0.005
H21 -0.002 -0.004 -0.006
H22 -0.003 -0.005 -0.006
H23 -0.010 0.007 -0.008
H24 -0.007 -0.004 -0.003
H25 0.862 -3.045 -1.863
H26 -0.015 0.066 0.035
H27 -0.012 0.074 0.023

## N=C(Cc1ccc(Cl)cc1)C1CC1

Positions:
N1 -2.127 -1.790 0.144
C2 -1.000 -1.341 -0.250
C3 0.307 -1.529 0.487
C4 0.906 -0.209 0.908
C5 0.183 0.660 1.726
C6 0.710 1.881 2.118
C7 1.979 2.242 1.681
Cl8 2.644 3.767 2.161
C9 2.719 1.400 0.866
C10 2.174 0.178 0.483
C11 -0.917 -0.571 -1.515
C12 -2.112 0.247 -1.942
C13 -1.787 -1.009 -2.672
H14 -2.035 -2.243 0.912
H15 0.137 -2.163 1.359
H16 1.010 -2.047 -0.168
H17 -0.812 0.382 2.053
H18 0.148 2.553 2.750
H19 3.703 1.698 0.535
H20 2.749 -0.480 -0.155
H21 0.059 -0.174 -1.755
H22 -1.915 1.192 -2.425
H23 -2.953 0.217 -1.266
H24 -2.414 -1.866 -2.478
H25 -1.364 -0.936 -3.663

Forces:
N1 -0.503 3.812 -6.390
C2 -0.132 0.126 -0.268
C3 -0.042 -0.021 0.051
C4 0.025 0.000 -0.017
C5 -0.048 -0.016 0.011
C6 0.009 0.039 0.012
C7 0.003 0.005 0.004
Cl8 -0.004 -0.010 0.000
C9 0.014 0.016 -0.001
C10 -0.010 -0.020 -0.005
C11 0.047 0.002 0.030
C12 -0.006 0.004 0.008
C13 0.009 0.001 -0.010
H14 0.628 -3.901 6.570
H15 0.012 -0.006 0.011
H16 -0.005 -0.007 -0.004
H17 0.015 0.005 -0.005
H18 0.008 -0.015 -0.010
H19 -0.013 -0.007 0.003
H20 -0.002 0.004 0.008
H21 -0.005 0.004 -0.016
H22 0.007 -0.008 0.000
H23 0.005 -0.005 0.002
H24 -0.004 -0.001 0.005
H25 -0.004 0.002 0.012

## C=CC/C=C\C(=O)OCc1ccco1

Positions:
C1 -4.387 1.281 0.347
C2 -3.063 1.138 0.357
C3 -2.089 2.282 0.324
C4 -1.306 2.259 -0.956
C5 -0.116 1.684 -1.172
C6 0.651 0.953 -0.146
O7 0.257 0.610 0.943
O8 1.897 0.697 -0.597
C9 2.724 -0.068 0.303
C10 2.454 -1.518 0.198
C11 1.663 -2.371 0.897
C12 1.805 -3.652 0.276
C13 2.670 -3.474 -0.752
O14 3.079 -2.182 -0.818
H15 -4.845 2.262 0.327
H16 -5.045 0.425 0.368
H17 -2.621 0.148 0.380
H18 -1.416 2.207 1.174
H19 -2.748 3.411 0.398
H20 -1.776 2.741 -1.805
H21 0.347 1.740 -2.147
H22 2.556 0.269 1.321
H23 3.741 0.152 -0.008
H24 1.045 -2.102 1.735
H25 1.331 -4.576 0.556
H26 3.080 -4.135 -1.493

Forces:
C1 -0.039 -0.046 0.006
C2 -0.128 0.283 -0.004
C3 -1.678 2.783 0.136
C4 -0.111 0.177 -0.017
C5 0.010 -0.013 0.037
C6 0.045 0.015 -0.037
O7 -0.031 -0.005 0.032
O8 -0.018 0.012 -0.005
C9 0.007 -0.015 0.012
C10 0.003 -0.007 -0.019
C11 -0.004 -0.006 0.004
C12 -0.005 0.005 0.008
C13 0.003 0.015 0.004
O14 0.003 -0.008 -0.006
H15 0.029 -0.006 -0.004
H16 0.003 -0.014 0.001
H17 0.044 0.012 0.002
H18 -0.076 0.169 0.040
H19 1.965 -3.341 -0.205
H20 0.000 -0.014 0.004
H21 -0.022 0.001 0.010
H22 0.001 0.001 -0.004
H23 0.000 0.002 0.003
H24 -0.003 -0.003 -0.001
H25 0.000 0.006 0.001
H26 0.002 0.000 0.002

## NC[C@H]1CC[C@@H]1C(F)(F)F

Positions:
N1 1.361 -1.934 0.073
C2 1.005 -1.058 -1.042
C3 -0.147 -0.142 -0.678
C4 -1.442 -0.733 -0.068
C5 -1.513 0.493 0.870
C6 -0.016 0.726 0.590
C7 0.460 2.133 0.424
F8 0.394 2.822 1.571
F9 -0.260 2.815 -0.480
F10 1.737 2.174 0.010
H11 0.730 -2.722 0.126
H12 2.287 -2.315 -0.062
H13 0.745 -1.606 -1.955
H14 1.874 -0.443 -1.275
H15 -0.398 0.488 -1.532
H16 -1.235 -1.640 0.499
H17 -2.278 -0.908 -0.739
H18 -2.240 1.447 0.357
H19 -1.804 0.329 1.904
H20 0.621 0.233 1.323

Forces:
N1 -0.001 0.016 0.005
C2 -0.039 -0.005 -0.001
C3 0.009 -0.022 -0.015
C4 -0.063 0.138 -0.083
C5 -1.881 2.463 -1.402
C6 -0.136 0.102 -0.086
C7 -0.011 0.078 -0.035
F8 0.001 -0.010 0.011
F9 0.042 0.000 0.009
F10 0.009 -0.017 -0.005
H11 0.007 -0.001 -0.006
H12 -0.001 -0.009 0.002
H13 0.009 0.010 0.011
H14 0.008 0.003 0.001
H15 -0.002 -0.003 0.012
H16 -0.008 0.016 0.038
H17 0.005 -0.016 0.000
H18 2.205 -2.885 1.581
H19 -0.126 0.150 -0.062
H20 -0.031 -0.007 0.026